**Conformers of CC(C)C[C@@H]1Cc2oncc2[C@H](CCC[C@@H]2CCCCCS2)C1 (computed, gas phase, atoms numbered as in the SMILES, hydrogens last, from a machine-learned potential, ±0.1 kcal/mol)**

{"conformer": "1", "shape": "C1-C2-C4-C5 -59°; C2-C4-C5-C6 -56°; C11-C12-C13-C14 -59°; C12-C13-C14-C15 175°; C13-C14-C15-C16 -176°", "relative_energy_kcal_per_mol": 0.00}
{"conformer": "2", "shape": "C1-C2-C4-C5 -59°; C2-C4-C5-C6 -56°; C11-C12-C13-C14 178°; C12-C13-C14-C15 -173°; C13-C14-C15-C16 180°", "relative_energy_kcal_per_mol": 0.21}
{"conformer": "3", "shape": "C1-C2-C4-C5 -102°; C2-C4-C5-C6 -174°; C11-C12-C13-C14 179°; C12-C13-C14-C15 -178°; C13-C14-C15-C16 -175°", "relative_energy_kcal_per_mol": 1.07}
{"conformer": "4", "shape": "C1-C2-C4-C5 177°; C2-C4-C5-C6 -178°; C11-C12-C13-C14 179°; C12-C13-C14-C15 98°; C13-C14-C15-C16 -169°", "relative_energy_kcal_per_mol": 1.33}
{"conformer": "5", "shape": "C1-C2-C4-C5 -59°; C2-C4-C5-C6 -57°; C11-C12-C13-C14 -35°; C12-C13-C14-C15 -56°; C13-C14-C15-C16 179°", "relative_energy_kcal_per_mol": 1.69}